## Electron affinities of radicals, calculated (gas phase, 298.15 K, ±0.5 kcal/mol)

| radical | anion | electron affinity (kcal/mol) |
| --- | --- | --- |
| CSCNC(=O)N[CH]C(=O)O | CSCNC(=O)N[CH-]C(=O)O | 44.1 |
| CSCNC(=O)N[CH]C#N | CSCNC(=O)N[CH-]C#N | 47.4 |
| CS(=O)(=O)[CH]NC(=O)NCS | CS(=O)(=O)[CH-]NC(=O)NCS | 52.7 |
| CSC[N]C(=O)NCC(C)(C)C | CSC[N-]C(=O)NCC(C)(C)C | 61.6 |
| CSC[N]C(=O)NCC(C)C | CSC[N-]C(=O)NCC(C)C | 62.0 |
| CSC[N]C(=O)NCC1CC1 | CSC[N-]C(=O)NCC1CC1 | 62.3 |
| CSCNC(=O)[N]CC1CC1 | CSCNC(=O)[N-]CC1CC1 | 62.5 |
| CS(=O)(=O)[CH]NC(=O)NCS(C)(=O)=O | CS(=O)(=O)[CH-]NC(=O)NCS(C)(=O)=O | 62.5 |
| CSCNC(=O)[N]CC(C)C | CSCNC(=O)[N-]CC(C)C | 63.1 |
| CSCNC(=O)[N]CC(C)(C)C | CSCNC(=O)[N-]CC(C)(C)C | 63.5 |
| CSC[N]C(=O)NCN(C)C | CSC[N-]C(=O)NCN(C)C | 63.6 |
| [CH2]S(=O)(=O)CNC(=O)NCS | [CH2-]S(=O)(=O)CNC(=O)NCS | 64.6 |
| CSC[N]C(=O)NCCc1ccccc1 | CSC[N-]C(=O)NCCc1ccccc1 | 64.7 |
| CSCNC(=O)[N]CCc1ccccc1 | CSCNC(=O)[N-]CCc1ccccc1 | 65.3 |
| CSCNC(=O)[N]CN(C)C | CSCNC(=O)[N-]CN(C)C | 65.9 |
| CS(=O)(=O)CNC(=O)NC[S] | CS(=O)(=O)CNC(=O)NC[S-] | 66.0 |
| [CH2]S(=O)(=O)CNC(=O)NCS(C)(=O)=O | [CH2-]S(=O)(=O)CNC(=O)NCS(C)(=O)=O | 67.1 |
| CSC[N]C(=O)NCC(F)(F)F | CSC[N-]C(=O)NCC(F)(F)F | 69.0 |
| CSC[N]C(=O)NCF | CSC[N-]C(=O)NCF | 69.8 |
| CSCNC(=O)[N]CF | CSCNC(=O)[N-]CF | 71.2 |
| CSC[N]C(=O)NCC#N | CSC[N-]C(=O)NCC#N | 72.0 |
| CSC[N]C(=O)NCCl | CSC[N-]C(=O)NCCl | 72.7 |
| CSCNC(=O)[N]CC(F)(F)F | CSCNC(=O)[N-]CC(F)(F)F | 73.6 |
| CSCNC(=O)[N]CC#N | CSCNC(=O)[N-]CC#N | 76.7 |
| CS(=O)(=O)CNC(=O)[N]CS | CS(=O)(=O)CNC(=O)[N-]CS | 79.6 |
| CSC[N]C(=O)NCC(=O)O | CSC[N-]C(=O)NCC(=O)O | 80.6 |
| CSCNC(=O)[N]CC(=O)O | CSCNC(=O)[N-]CC(=O)O | 80.7 |
| CS(=O)(=O)C[N]C(=O)NCS | CS(=O)(=O)C[N-]C(=O)NCS | 82.9 |
| CS(=O)(=O)C[N]C(=O)NCS(C)(=O)=O | CS(=O)(=O)C[N-]C(=O)NCS(C)(=O)=O | 90.1 |
| CSCNC(=O)NCC([O])=O | CSCNC(=O)NCC(=O)[O-] | 95.7 |